Dissociation curves (computed, gas phase, molecules kept rigid in the shapes that they have in contact, zero with the same shapes far apart, machine-learned potential, ±0.4 kJ/mol)

propene, C=CC and formamide, NC=O, C···H

{"distance_angstrom": 2.11, "interaction_energy_kj_per_mol": -9.4}
{"distance_angstrom": 2.31, "interaction_energy_kj_per_mol": -17.0}
{"distance_angstrom": 2.51, "interaction_energy_kj_per_mol": -18.8}
{"distance_angstrom": 2.71, "interaction_energy_kj_per_mol": -17.8}
{"distance_angstrom": 2.91, "interaction_energy_kj_per_mol": -15.7}
{"distance_angstrom": 3.21, "interaction_energy_kj_per_mol": -12.1}
{"distance_angstrom": 3.51, "interaction_energy_kj_per_mol": -8.9}
{"distance_angstrom": 4.01, "interaction_energy_kj_per_mol": -5.3}
{"distance_angstrom": 4.51, "interaction_energy_kj_per_mol": -3.2}
{"distance_angstrom": 5.51, "interaction_energy_kj_per_mol": -1.2}
{"distance_angstrom": 6.51, "interaction_energy_kj_per_mol": -0.6}
{"distance_angstrom": 8.51, "interaction_energy_kj_per_mol": -0.2}

C[C@@H](N)CCO and acetic acid, CC(=O)O, N···H

{"distance_angstrom": 1.35, "interaction_energy_kj_per_mol": -18.9}
{"distance_angstrom": 1.55, "interaction_energy_kj_per_mol": -52.2}
{"distance_angstrom": 1.75, "interaction_energy_kj_per_mol": -59.4}
{"distance_angstrom": 1.95, "interaction_energy_kj_per_mol": -55.6}
{"distance_angstrom": 2.15, "interaction_energy_kj_per_mol": -48.0}
{"distance_angstrom": 2.45, "interaction_energy_kj_per_mol": -36.0}
{"distance_angstrom": 2.75, "interaction_energy_kj_per_mol": -26.1}
{"distance_angstrom": 3.25, "interaction_energy_kj_per_mol": -15.1}
{"distance_angstrom": 3.75, "interaction_energy_kj_per_mol": -9.1}
{"distance_angstrom": 4.75, "interaction_energy_kj_per_mol": -3.6}
{"distance_angstrom": 5.75, "interaction_energy_kj_per_mol": -1.6}
{"distance_angstrom": 7.75, "interaction_energy_kj_per_mol": -0.5}

NCC(=O)CO and hydrogen chloride, Cl, N···H

{"distance_angstrom": 1.33, "interaction_energy_kj_per_mol": -13.9}
{"distance_angstrom": 1.53, "interaction_energy_kj_per_mol": -36.1}
{"distance_angstrom": 1.73, "interaction_energy_kj_per_mol": -40.9}
{"distance_angstrom": 1.93, "interaction_energy_kj_per_mol": -38.2}
{"distance_angstrom": 2.13, "interaction_energy_kj_per_mol": -33.0}
{"distance_angstrom": 2.43, "interaction_energy_kj_per_mol": -24.6}
{"distance_angstrom": 2.73, "interaction_energy_kj_per_mol": -17.7}
{"distance_angstrom": 3.23, "interaction_energy_kj_per_mol": -10.0}
{"distance_angstrom": 3.73, "interaction_energy_kj_per_mol": -5.8}
{"distance_angstrom": 4.73, "interaction_energy_kj_per_mol": -2.2}
{"distance_angstrom": 5.73, "interaction_energy_kj_per_mol": -0.9}
{"distance_angstrom": 7.73, "interaction_energy_kj_per_mol": -0.2}

FC(F)(F)CBr and pyrrole, c1cc[nH]c1, Br···C

{"distance_angstrom": 3.60, "interaction_energy_kj_per_mol": -13.0}
{"distance_angstrom": 3.80, "interaction_energy_kj_per_mol": -23.2}
{"distance_angstrom": 4.00, "interaction_energy_kj_per_mol": -25.6}
{"distance_angstrom": 4.20, "interaction_energy_kj_per_mol": -24.2}
{"distance_angstrom": 4.40, "interaction_energy_kj_per_mol": -21.5}
{"distance_angstrom": 4.70, "interaction_energy_kj_per_mol": -16.9}
{"distance_angstrom": 5.00, "interaction_energy_kj_per_mol": -13.0}
{"distance_angstrom": 5.50, "interaction_energy_kj_per_mol": -8.3}
{"distance_angstrom": 6.00, "interaction_energy_kj_per_mol": -5.4}
{"distance_angstrom": 7.00, "interaction_energy_kj_per_mol": -2.6}
{"distance_angstrom": 8.00, "interaction_energy_kj_per_mol": -1.4}
{"distance_angstrom": 10.00, "interaction_energy_kj_per_mol": -0.5}

ammonium, [NH4+] and water, O, H···O

{"distance_angstrom": 1.25, "interaction_energy_kj_per_mol": -39.3}
{"distance_angstrom": 1.45, "interaction_energy_kj_per_mol": -79.1}
{"distance_angstrom": 1.65, "interaction_energy_kj_per_mol": -87.6}
{"distance_angstrom": 1.85, "interaction_energy_kj_per_mol": -83.3}
{"distance_angstrom": 2.05, "interaction_energy_kj_per_mol": -74.7}
{"distance_angstrom": 2.35, "interaction_energy_kj_per_mol": -60.9}
{"distance_angstrom": 2.65, "interaction_energy_kj_per_mol": -49.4}
{"distance_angstrom": 3.15, "interaction_energy_kj_per_mol": -35.8}
{"distance_angstrom": 3.65, "interaction_energy_kj_per_mol": -27.2}
{"distance_angstrom": 4.65, "interaction_energy_kj_per_mol": -17.4}
{"distance_angstrom": 5.65, "interaction_energy_kj_per_mol": -12.2}
{"distance_angstrom": 7.65, "interaction_energy_kj_per_mol": -6.9}

C1=CCNC=C1 and bromomethane, CBr, N···Br

{"distance_angstrom": 3.15, "interaction_energy_kj_per_mol": -10.2}
{"distance_angstrom": 3.35, "interaction_energy_kj_per_mol": -16.9}
{"distance_angstrom": 3.55, "interaction_energy_kj_per_mol": -18.4}
{"distance_angstrom": 3.75, "interaction_energy_kj_per_mol": -17.5}
{"distance_angstrom": 3.95, "interaction_energy_kj_per_mol": -15.5}
{"distance_angstrom": 4.25, "interaction_energy_kj_per_mol": -12.2}
{"distance_angstrom": 4.55, "interaction_energy_kj_per_mol": -9.2}
{"distance_angstrom": 5.05, "interaction_energy_kj_per_mol": -5.6}
{"distance_angstrom": 5.55, "interaction_energy_kj_per_mol": -3.5}
{"distance_angstrom": 6.55, "interaction_energy_kj_per_mol": -1.5}
{"distance_angstrom": 7.55, "interaction_energy_kj_per_mol": -0.8}
{"distance_angstrom": 9.55, "interaction_energy_kj_per_mol": -0.3}